Conformers (calculated, isolated molecules, atoms numbered as in the SMILES, hydrogens last, machine-learned potential, ±0.004 eV)

**O=CC[SiH2]O**

| conformer | shape | relative energy (eV) |
| --- | --- | --- |
| 1 | O1-C2-C3-Si4 64°; C2-C3-Si4-O5 -56°; C3-Si4-O5-H11 28°; hydrogen bond O5-H···O1 2.20 Å | 0.000 |
| 2 | O1-C2-C3-Si4 93°; C2-C3-Si4-O5 175°; C3-Si4-O5-H11 79° | 0.096 |
| 3 | O1-C2-C3-Si4 0°; C2-C3-Si4-O5 179°; C3-Si4-O5-H11 177° | 0.123 |

**O=CC[SiH2]S**

| conformer | shape | relative energy (eV) |
| --- | --- | --- |
| 1 | O1-C2-C3-Si4 -1°; C2-C3-Si4-S5 64°; C3-Si4-S5-H11 -64° | 0.000 |
| 2 | O1-C2-C3-Si4 93°; C2-C3-Si4-S5 59°; C3-Si4-S5-H11 66° | 0.019 |
| 3 | O1-C2-C3-Si4 93°; C2-C3-Si4-S5 176°; C3-Si4-S5-H11 69° | 0.023 |
| 4 | O1-C2-C3-Si4 96°; C2-C3-Si4-S5 63°; C3-Si4-S5-H11 -173° | 0.036 |
| 5 | O1-C2-C3-Si4 95°; C2-C3-Si4-S5 174°; C3-Si4-S5-H11 -180° | 0.043 |